# Electron affinities of radicals, calculated (isolated molecules, 298.15 K, ±0.02 eV)

radical: anion, electron affinity (eV)
O=C([N]CS)c1ccccc1: O=C([N-]CS)c1ccccc1, 3.247
O=C(NC[S])c1ccccc1: O=C(NC[S-])c1ccccc1, 2.605